**Deprotonation enthalpies, computed (gas phase, 298.15 K, ±0.5 kcal/mol)**

NC(CO)C(=O)NCS:

{"ion_formed": "NC(CO)C(=O)NC[S-]", "atom": "S", "deprotonation_enthalpy_kcal_per_mol": 340.3}
{"ion_formed": "NC(CO)C(=O)[N-]CS", "atom": "N", "deprotonation_enthalpy_kcal_per_mol": 341.8}
{"ion_formed": "N[C-](CO)C(=O)NCS", "atom": "C", "deprotonation_enthalpy_kcal_per_mol": 362.3}

CC(=O)c1cscc1C(=O)O:

{"ion_formed": "CC(=O)c1cscc1C(=O)[O-]", "atom": "O", "deprotonation_enthalpy_kcal_per_mol": 334.6}

C#CCC=CO:

{"ion_formed": "C#CCC=C[O-]", "atom": "O", "deprotonation_enthalpy_kcal_per_mol": 350.4}
{"ion_formed": "[C-]#CCC=CO", "atom": "C", "deprotonation_enthalpy_kcal_per_mol": 366.4}

COCC1CC(=O)N1:

{"ion_formed": "COCC1CC(=O)[N-]1", "atom": "N", "deprotonation_enthalpy_kcal_per_mol": 357.1}
{"ion_formed": "COCC1[CH-]C(=O)N1", "atom": "C", "deprotonation_enthalpy_kcal_per_mol": 372.0}

CS(=O)(=O)N1CCC(F)CC1:

{"ion_formed": "[CH2-]S(=O)(=O)N1CCC(F)CC1", "atom": "C", "deprotonation_enthalpy_kcal_per_mol": 362.8}

CS(=O)(=O)c1cccc(S(=O)(=O)NCC(N)=O)c1:

{"ion_formed": "CS(=O)(=O)c1cccc(S(=O)(=O)[N-]CC(N)=O)c1", "atom": "N", "deprotonation_enthalpy_kcal_per_mol": 329.5}
{"ion_formed": "CS(=O)(=O)c1cccc(S(=O)(=O)NCC([NH-])=O)c1", "atom": "N", "deprotonation_enthalpy_kcal_per_mol": 335.1}
{"ion_formed": "CS(=O)(=O)c1cccc(S(=O)(=O)N[CH-]C(N)=O)c1", "atom": "C", "deprotonation_enthalpy_kcal_per_mol": 344.7}
{"ion_formed": "[CH2-]S(=O)(=O)c1cccc(S(=O)(=O)NCC(N)=O)c1", "atom": "C", "deprotonation_enthalpy_kcal_per_mol": 346.4}

CC(=O)NCNC(=O)OCCl:

{"ion_formed": "CC(=O)NC[N-]C(=O)OCCl", "atom": "N", "deprotonation_enthalpy_kcal_per_mol": 344.8}
{"ion_formed": "CC(=O)[N-]CNC(=O)OCCl", "atom": "N", "deprotonation_enthalpy_kcal_per_mol": 347.2}
{"ion_formed": "[CH2-]C(=O)NCNC(=O)OCCl", "atom": "C", "deprotonation_enthalpy_kcal_per_mol": 366.7}

O=C(O)CCc1cccc(CCO)c1:

{"ion_formed": "O=C([O-])CCc1cccc(CCO)c1", "atom": "O", "deprotonation_enthalpy_kcal_per_mol": 339.4}
{"ion_formed": "O=C(O)[CH-]Cc1cccc(CCO)c1", "atom": "C", "deprotonation_enthalpy_kcal_per_mol": 355.7}
{"ion_formed": "O=C(O)CCc1cccc(CC[O-])c1", "atom": "O", "deprotonation_enthalpy_kcal_per_mol": 368.3}

CC(C)(C)c1ccc(C(F)(F)F)[nH]1:

{"ion_formed": "CC(C)(C)c1ccc(C(F)(F)F)[n-]1", "atom": "N", "deprotonation_enthalpy_kcal_per_mol": 342.0}

Nc1ccc(C#[N+][O-])cc1:

{"ion_formed": "[NH-]c1ccc(C#[N+][O-])cc1", "atom": "N", "deprotonation_enthalpy_kcal_per_mol": 349.1}